Bonds broken and formed, computed (isolated molecules, 298.15 K, bond dissociation enthalpies in kcal/mol, ±0.5 kcal/mol):

OB(O)c1csc(S)c1 + chloromethane, CCl -> methane, C + OB(O)c1csc(S)c1Cl
Broken: H-C in OB(O)c1csc(S)c1 114.7, C-Cl in chloromethane, CCl 83.6
Formed: H-C in methane, C 104.7, C-Cl in OB(O)c1csc(S)c1Cl 99.2
ΔH = 198.3 - 203.9 = -5.6 kcal/mol